Reaction enthalpies from bond strengths, calculated (isolated molecules, 298.15 K, bond dissociation enthalpies in kJ/mol, machine-learned potential, ±1.9 kJ/mol)

CC(=C=O)C(F)F + Br → CC(Br)=C=O + FCF; broken C-C in CC(=C=O)C(F)F 392.7, Br-H in Br 364.7; formed C-Br in CC(Br)=C=O 270.8, C-H in FCF 425.1; ΔH 757.4 - 695.9 = 61.5 kJ/mol